Computed bond strengths of COC(=O)CC(=O)OC(=O)Cc1ccc(N)cc1 (isolated molecules, 298.15 K, ±3 kJ/mol)

bond,radicals formed,bond dissociation enthalpy (kJ/mol)
C-C,COC(=O)CC(=O)O[C]=O + [CH2]c1ccc(N)cc1,332.9
C-H,COC(=O)CC(=O)OC(=O)[CH]c1ccc(N)cc1 + [H],343.3
C-C,[CH2]C(=O)OC + Nc1ccc(CC(=O)O[C]=O)cc1,358.3
C-C,CO[C]=O + [CH2]C(=O)OC(=O)Cc1ccc(N)cc1,369.7
C-O,[CH3] + Nc1ccc(CC(=O)OC(=O)CC([O])=O)cc1,372.9
C-O,COC(=O)C[C]=O + Nc1ccc(CC([O])=O)cc1,383.2
N-H,COC(=O)CC(=O)OC(=O)Cc1ccc([NH])cc1 + [H],383.3
C-O,COC(=O)CC([O])=O + Nc1ccc(C[C]=O)cc1,389.8
C-H,COC(=O)[CH]C(=O)OC(=O)Cc1ccc(N)cc1 + [H],396.7
C-H,[CH2]OC(=O)CC(=O)OC(=O)Cc1ccc(N)cc1 + [H],418.1
C-C,[CH2]C(=O)OC(=O)CC(=O)OC + Nc1cc[c]cc1,421.1
C-O,C[O] + Nc1ccc(CC(=O)OC(=O)C[C]=O)cc1,427.4
C-N,COC(=O)CC(=O)OC(=O)Cc1cc[c]cc1 + [NH2],438.3
C-H,COC(=O)CC(=O)OC(=O)Cc1[c]cc(N)cc1 + [H],472.1
C-H,COC(=O)CC(=O)OC(=O)Cc1c[c]c(N)cc1 + [H],474.1